# Enthalpies of isomers of C13H18BrN5O2 (calculated, isolated molecules, 298.15 K, ±0.013 eV)

isomer,ΔH relative to the lowest isomer listed (eV)
C#C[C@@]12C[C@@H](N)NC[C@]1(Br)c1n[nH]nc1[C@]2(COC)OC,0.000
C#C[C@@]12C[C@@H](N)NC[C@]1(Br)c1n[nH]nc1[C@@]2(COC)OC,0.054
C#C[C@@]12C[C@@H](N)NC[C@@]1(Br)c1n[nH]nc1[C@]2(COC)OC,0.307
C#C[C@@]12C[C@@H](N)NC[C@@]1(Br)c1n[nH]nc1[C@@]2(COC)OC,0.362